Calculated proton affinities (gas phase, 298.15 K, machine-learned potential, ±0.5 kcal/mol)

NC(=O)COB(O)O:

| ion formed | atom | proton affinity (kcal/mol) |
| --- | --- | --- |
| NC(=[OH+])COB(O)O | O | 209.8 |
| NC(=O)COB(O)[OH2+] | O | 188.4 |
| NC(=O)C[OH+]B(O)O | O | 186.4 |

FCC1CN1:

| ion formed | atom | proton affinity (kcal/mol) |
| --- | --- | --- |
| FCC1C[NH2+]1 | N | 216.9 |

C=CCc1ccccn1:

| ion formed | atom | proton affinity (kcal/mol) |
| --- | --- | --- |
| C=CCc1cccc[nH+]1 | N | 229.5 |

COC(=O)c1ncco1:

| ion formed | atom | proton affinity (kcal/mol) |
| --- | --- | --- |
| COC(=O)c1[nH+]cco1 | N | 211.8 |
| COC(=[OH+])c1ncco1 | O | 200.1 |
| C[OH+]C(=O)c1ncco1 | O | 181.4 |